Conformers, computed (gas phase, atoms numbered as in the SMILES, hydrogens last, ±0.1 kcal/mol)

O[C@H](S[C@H]1CCCOC1)[C@H]1NC[C@@H]([C@H](O)c2ncc[nH]2)C[C@@H]1F

conformer: shape | relative energy (kcal/mol)
1: H24-O1-C2-S3 76°; O1-C2-S3-C4 62°; C2-S3-C4-C5 152°; O1-C2-C10-N11 52°; C12-C13-C14-O15 -171°; hydrogen bond O1-H···N11 2.18 Å | 0.00
2: H24-O1-C2-S3 80°; O1-C2-S3-C4 81°; C2-S3-C4-C5 -52°; O1-C2-C10-N11 57°; C12-C13-C14-O15 -168°; hydrogen bond O1-H···N11 2.23 Å; hydrogen bond N11-H···N17 2.12 Å | 0.27
3: H24-O1-C2-S3 -170°; O1-C2-S3-C4 73°; C2-S3-C4-C5 152°; O1-C2-C10-N11 70°; C12-C13-C14-O15 65°; hydrogen bond O15-H···N17 2.05 Å | 2.44
4: H24-O1-C2-S3 -48°; O1-C2-S3-C4 -75°; C2-S3-C4-C5 64°; O1-C2-C10-N11 -173°; C12-C13-C14-O15 -58° | 2.45
5: H24-O1-C2-S3 160°; O1-C2-S3-C4 60°; C2-S3-C4-C5 77°; O1-C2-C10-N11 -57°; C12-C13-C14-O15 -169°; hydrogen bond O1-H···N11 2.18 Å | 2.58

N#Cc1ccc([C@H]2CC[C@@H](CC(=O)O)C2=O)cc1

1: C5-C6-C7-C8 -67°; C9-C10-C11-C12 59°; C10-C11-C12-O13 9°; C11-C12-O14-H29 -178° | 0.00
2: C5-C6-C7-C8 -8°; C9-C10-C11-C12 62°; C10-C11-C12-O13 5°; C11-C12-O14-H29 -178° | 0.77
3: C5-C6-C7-C8 -16°; C9-C10-C11-C12 62°; C10-C11-C12-O13 3°; C11-C12-O14-H29 -178° | 0.79
4: C5-C6-C7-C8 -8°; C9-C10-C11-C12 -72°; C10-C11-C12-O13 -8°; C11-C12-O14-H29 179° | 1.09

O[C@H](c1cnns1)c1ccc(C#Cc2ccccn2)c2nsnc12

1: H25-O1-C2-C3 69°; O1-C2-C3-C4 -156°; O1-C2-C8-C9 -132°; hydrogen bond O1-H···N23 2.15 Å | 0.00
2: H25-O1-C2-C3 72°; O1-C2-C3-C4 114°; O1-C2-C8-C9 -134°; hydrogen bond O1-H···N23 2.13 Å | 0.85
3: H25-O1-C2-C3 -57°; O1-C2-C3-C4 139°; O1-C2-C8-C9 17° | 1.07
4: H25-O1-C2-C3 -59°; O1-C2-C3-C4 144°; O1-C2-C8-C9 19° | 1.08

N#C[C@H](CCCO)C(F)(F)F

1: C2-C3-C4-C5 52°; C3-C4-C5-C6 63°; C4-C5-C6-O7 -66°; C5-C6-O7-H19 -66°; C2-C3-C8-F9 63° | 0.00
2: C2-C3-C4-C5 60°; C3-C4-C5-C6 77°; C4-C5-C6-O7 -62°; C5-C6-O7-H19 -173°; C2-C3-C8-F9 63° | 0.30
3: C2-C3-C4-C5 62°; C3-C4-C5-C6 178°; C4-C5-C6-O7 -61°; C5-C6-O7-H19 180°; C2-C3-C8-F9 -56° | 0.59
4: C2-C3-C4-C5 61°; C3-C4-C5-C6 -178°; C4-C5-C6-O7 60°; C5-C6-O7-H19 70°; C2-C3-C8-F9 -57° | 1.22
5: C2-C3-C4-C5 62°; C3-C4-C5-C6 -179°; C4-C5-C6-O7 -176°; C5-C6-O7-H19 -66°; C2-C3-C8-F9 65° | 1.84

CC(=O)CC(=O)NCOc1ccccc1

1: C1-C2-C4-C5 -105°; C2-C4-C5-O6 131°; C4-C5-N7-C8 171°; C5-N7-C8-O9 -116°; N7-C8-O9-C10 67°; hydrogen bond N7-H···O3 2.14 Å | 0.00
2: C1-C2-C4-C5 -152°; C2-C4-C5-O6 153°; C4-C5-N7-C8 -176°; C5-N7-C8-O9 123°; N7-C8-O9-C10 -71°; hydrogen bond N7-H···O3 1.94 Å | 0.08
3: C1-C2-C4-C5 155°; C2-C4-C5-O6 -158°; C4-C5-N7-C8 174°; C5-N7-C8-O9 -90°; N7-C8-O9-C10 -70°; hydrogen bond N7-H···O3 1.92 Å | 1.63
4: C1-C2-C4-C5 -163°; C2-C4-C5-O6 166°; C4-C5-N7-C8 -172°; C5-N7-C8-O9 94°; N7-C8-O9-C10 -179°; hydrogen bond N7-H···O3 1.92 Å | 2.17
5: C1-C2-C4-C5 -85°; C2-C4-C5-O6 88°; C4-C5-N7-C8 167°; C5-N7-C8-O9 -88°; N7-C8-O9-C10 -72° | 2.94

O=C=C(F)CC(=O)O

1: C2-C3-C5-C6 0°; C3-C5-C6-O7 1°; C5-C6-O8-H11 -180° | 0.00
2: C2-C3-C5-C6 -108°; C3-C5-C6-O7 15°; C5-C6-O8-H11 -179° | 1.15
3: C2-C3-C5-C6 -104°; C3-C5-C6-O7 141°; C5-C6-O8-H11 -179° | 2.24
4: C2-C3-C5-C6 109°; C3-C5-C6-O7 -142°; C5-C6-O8-H11 -2° | 5.02
5: C2-C3-C5-C6 -107°; C3-C5-C6-O7 17°; C5-C6-O8-H11 3° | 6.78